Calculated positions (Å) and forces (eV/Å, ±0.009), one bond to hydrogen stretched or pressed. Atoms in the order of the SMILES, hydrogens last

molecule	bond	relaxed length (Å)	length (Å)	force on H, away from its neighbour (eV/Å)	energy above the relaxed shape (eV)
O=C(Br)CCC(=O)CCO	C5–H13	1.093	1.005	3.667	0.147
C=C[C@@H](N)C[C@H](O)C=C	N4–H15	1.012	0.892	7.894	0.417

O=C(Br)CCC(=O)CCO:

O1: at (2.378, 1.369, 0.152); force (-0.003, -0.023, 0.020)
C2: at (2.540, 0.508, 0.946); force (0.018, 0.022, -0.013)
Br3: at (4.341, -0.127, 1.373); force (0.004, -0.002, 0.000)
C4: at (1.485, -0.201, 1.749); force (0.048, 0.042, -0.043)
C5: at (0.097, 0.253, 1.344); force (2.320, 1.399, -2.116)
C6: at (-0.261, -0.184, -0.061); force (0.064, 0.025, -0.055)
O7: at (0.379, -1.047, -0.628); force (-0.006, -0.005, -0.010)
C8: at (-1.458, 0.473, -0.696); force (0.006, 0.006, -0.016)
C9: at (-1.745, -0.059, -2.088); force (-0.019, 0.002, 0.014)
O10: at (-2.064, -1.436, -2.071); force (0.013, -0.012, -0.001)
H11: at (1.619, -1.269, 1.593); force (-0.001, -0.011, -0.001)
H12: at (1.690, 0.002, 2.800); force (-0.006, -0.004, -0.002)
H13: at (-0.588, -0.145, 1.962); force (-2.482, -1.462, 2.270)
H14: at (-0.005, 1.336, 1.420); force (0.051, 0.023, -0.051)
H15: at (-2.320, 0.316, -0.043); force (-0.014, 0.000, 0.012)
H16: at (-1.277, 1.552, -0.721); force (0.005, -0.007, -0.001)
H17: at (-2.609, 0.455, -2.506); force (0.010, -0.003, 0.001)
H18: at (-0.889, 0.135, -2.738); force (0.007, -0.001, -0.006)
H19: at (-1.251, -1.894, -1.841); force (-0.015, 0.010, -0.002)

C=C[C@@H](N)C[C@H](O)C=C:

C1: at (-2.287, -0.278, 2.363); force (0.034, 0.007, -0.028)
C2: at (-1.963, -0.161, 1.077); force (0.007, 0.002, 0.034)
C3: at (-0.584, 0.102, 0.533); force (0.075, -0.061, -0.069)
N4: at (0.459, 0.305, 1.540); force (1.394, -6.280, -4.125)
C5: at (-0.160, -1.027, -0.408); force (-0.047, 0.012, -0.044)
C6: at (1.096, -0.715, -1.232); force (0.009, -0.005, 0.003)
O7: at (2.239, -0.573, -0.419); force (0.013, -0.002, -0.010)
C8: at (0.868, 0.471, -2.130); force (-0.023, -0.015, -0.018)
C9: at (1.628, 1.563, -2.145); force (0.020, 0.017, -0.002)
H10: at (-1.552, -0.179, 3.150); force (-0.002, 0.006, 0.003)
H11: at (-3.305, -0.473, 2.665); force (-0.022, -0.009, 0.009)
H12: at (-2.741, -0.266, 0.326); force (0.005, -0.002, 0.001)
H13: at (-0.628, 1.023, -0.057); force (0.005, -0.009, 0.012)
H14: at (0.490, -0.491, 2.167); force (0.055, -0.071, -0.127)
H15: at (0.275, 1.020, 2.040); force (-1.523, 6.422, 4.334)
H16: at (0.017, -1.932, 0.178); force (0.001, -0.004, 0.007)
H17: at (-0.983, -1.245, -1.093); force (0.007, 0.000, 0.000)
H18: at (1.284, -1.582, -1.872); force (0.003, 0.001, 0.002)
H19: at (1.950, -0.077, 0.364); force (-0.009, -0.003, 0.002)
H20: at (0.020, 0.394, -2.805); force (0.010, 0.002, 0.016)
H21: at (2.486, 1.641, -1.492); force (-0.010, 0.000, -0.005)
H22: at (1.418, 2.382, -2.818); force (0.000, -0.007, 0.006)